**Isomers of C9H11N3O6, calculated (gas phase, 298.15 K, from a machine-learned potential, ±0.3 kcal/mol)**

isomer                                      enthalpy above the lowest of these (kcal/mol)
CO[C@@](N)(O)Oc1cccc([N+](=O)[O-])c1/C=N\O  0.9
CO[C@@](N)(O)Oc1cccc([N+](=O)[O-])c1/C=N/O  0.0